**Tautomeric equilibria (computed, gas phase, 298.15 K, ±3 kJ/mol)**

tautomer A                       tautomer B                       ΔH (A to B) (kJ/mol)  ΔG (A to B) (kJ/mol)
O=C(Cc1ccc(F)cc1)SC=C(O)O        O=C(O)CSC(=O)Cc1ccc(F)cc1        -83                   -80
OC(O)=CSC(O)=Cc1ccc(F)cc1        O=C(O)CSC(=O)Cc1ccc(F)cc1        -135                  -133
O=C(O)CSC(O)=Cc1ccc(F)cc1        O=C(O)CSC(=O)Cc1ccc(F)cc1        -49                   -48
C#Cc1cccc(S(=O)(=O)NCOC(=C)O)c1  C#Cc1cccc(S(=O)(=O)NCOC(C)=O)c1  -121                  -121
CCOC(O)=C(N)Cc1ccccc1            CCOC(=O)C(N)Cc1ccccc1            -106                  -103
CCOC(O)C(N)=Cc1ccccc1            CCOC(=O)C(N)Cc1ccccc1            -87                   -86
CCOC(O)C(=N)Cc1ccccc1            CCOC(=O)C(N)Cc1ccccc1            -85                   -86
CC(O)=NC1CC(S(C)(=O)=O)CO1       CC(=O)NC1CC(S(C)(=O)=O)CO1       -48                   -49
C=C(O)NC1CC(S(C)(=O)=O)CO1       CC(=O)NC1CC(S(C)(=O)=O)CO1       -113                  -115